Distorted molecules: calculated forces (kcal/mol/Å, ±0.2) and positions (Å); atoms in the order of the SMILES, hydrogens last

CC[C@@H]1[C@@H]2[C@H]1[C@@H]2C(C)(C)C

Energy above the relaxed shape: 10.1 kcal/mol

atom,Fx (kcal/mol/Å),Fy (kcal/mol/Å),Fz (kcal/mol/Å),x (Å),y (Å),z (Å)
C1,33.3,-28.9,-4.7,-1.656,3.383,-0.556
C2,-22.8,38.7,-7.7,-1.936,1.930,-1.055
C3,16.7,4.8,6.5,-0.899,0.959,-0.655
C4,-10.1,1.6,-5.1,-1.262,-0.470,-0.607
C5,-1.9,22.9,-6.7,-1.053,0.316,0.698
C6,24.5,-48.9,47.4,-0.410,-0.974,0.457
C7,9.8,11.2,-47.8,1.092,-1.313,0.447
C8,22.0,56.1,4.7,1.640,-1.391,1.843
C9,-16.0,-20.9,31.5,1.253,-2.658,-0.285
C10,40.6,12.1,44.9,1.908,-0.312,-0.387
H11,4.4,4.1,9.7,-1.620,3.350,0.521
H12,-20.0,-4.4,9.1,-0.656,3.715,-0.941
H13,-13.4,7.1,-10.3,-2.392,4.104,-0.830
H14,0.6,-3.5,-6.9,-2.007,1.980,-2.136
H15,4.6,-1.9,1.8,-2.931,1.623,-0.709
H16,-3.4,-0.7,2.8,0.097,1.227,-1.004
H17,-11.4,-4.9,-7.1,-2.217,-0.868,-0.847
H18,1.8,-5.7,-3.1,-1.835,0.578,1.399
H19,0.5,11.0,-12.0,-0.876,-1.784,1.068
H20,1.5,-24.7,-14.4,1.514,-0.394,2.375
H21,-18.2,-31.1,25.5,1.116,-2.103,2.393
H22,-11.6,-1.8,-4.1,2.723,-1.608,1.871
H23,4.9,-2.8,7.8,0.838,-2.611,-1.302
H24,-1.1,5.5,-7.4,2.297,-2.983,-0.276
H25,5.7,15.4,-19.6,0.723,-3.453,0.322
H26,-13.5,-0.3,-31.3,1.603,-0.253,-1.389
H27,-1.8,-12.8,-5.2,1.885,0.707,0.055
H28,-25.9,2.9,1.7,3.002,-0.602,-0.397

Bond to hydrogen, length, relaxed length, force on H away from its neighbour:
C1–H11 1.078 1.090 9.7
C1–H12 1.122 1.090 -22.3
C1–H13 1.066 1.089 16.7
C2–H14 1.084 1.093 6.7
C2–H15 1.097 1.093 -3.1
C3–H16 1.089 1.081 -4.2
C4–H17 1.062 1.078 13.7
C5–H18 1.082 1.078 -4.7
C6–H19 1.117 1.091 -14.8
C8–H20 1.137 1.090 -28.6
C8–H21 1.041 1.092 43.9
C8–H22 1.105 1.091 -11.1
C9–H23 1.099 1.090 -9.2
C9–H24 1.093 1.090 -2.7
C9–H25 1.132 1.092 -24.0
C10–H26 1.049 1.088 33.8
C10–H27 1.111 1.091 -13.8
C10–H28 1.132 1.091 -25.8

C[C@@H](Br)CCl

Energy above the relaxed shape: 13.5 kcal/mol

atom,Fx (kcal/mol/Å),Fy (kcal/mol/Å),Fz (kcal/mol/Å),x (Å),y (Å),z (Å)
C1,63.9,-50.2,-112.6,-0.908,-0.405,-0.776
C2,52.9,12.7,28.4,0.136,-0.526,0.246
Br3,-28.0,12.0,5.7,1.866,-1.429,-0.476
C4,-39.8,7.3,-30.4,0.652,0.821,0.733
Cl5,8.4,-3.5,3.2,-0.750,1.667,1.523
H6,-10.0,-25.2,52.6,-0.571,0.212,-1.742
H7,-64.4,30.1,32.6,-1.795,-0.035,-0.474
H8,-3.0,22.5,8.1,-1.074,-1.438,-1.193
H9,-8.5,-0.6,-12.8,-0.055,-1.144,1.130
H10,6.3,-3.4,2.3,0.882,1.463,-0.115
H11,22.2,-1.6,22.9,1.446,0.758,1.412

Bond to hydrogen, length, relaxed length, force on H away from its neighbour:
C1–H6 1.195 1.089 -58.4
C1–H7 1.007 1.089 77.5
C1–H8 1.126 1.087 -23.2
C2–H9 1.095 1.086 -8.5
C4–H10 1.088 1.087 -2.5
C4–H11 1.047 1.084 31.8

C=CO[C@@H](N)/C=C\C(C)C

Energy above the relaxed shape: 76.3 kcal/mol

atom,Fx (kcal/mol/Å),Fy (kcal/mol/Å),Fz (kcal/mol/Å),x (Å),y (Å),z (Å)
C1,69.6,-150.2,3.1,0.288,-3.517,-1.239
C2,-155.0,10.6,-53.6,-0.926,-3.168,-1.275
O3,3.0,-10.4,10.4,-1.480,-1.926,-1.091
C4,61.6,-47.4,-61.5,-0.591,-0.895,-0.635
N5,-76.5,88.8,7.3,0.443,-0.556,-1.687
C6,-43.8,1.0,-39.6,-1.414,0.186,-0.175
C7,42.8,69.8,67.7,-1.038,1.223,0.490
C8,33.5,57.3,-112.9,0.329,1.441,1.031
C9,18.6,-102.8,-73.4,1.080,2.730,0.276
C10,-122.1,-11.4,120.0,0.463,1.684,2.387
H11,-10.7,78.3,-3.1,0.493,-4.727,-1.311
H12,53.5,37.5,22.5,1.004,-3.006,-0.739
H13,36.9,36.9,28.2,-1.738,-3.887,-1.736
H14,3.3,-18.9,43.2,0.097,-1.277,0.059
H15,29.2,-24.8,15.0,-0.088,0.040,-2.380
H16,6.7,-35.0,-14.3,0.890,-1.303,-2.127
H17,-15.1,-7.2,0.3,-2.394,0.202,-0.603
H18,-21.7,-13.0,-19.9,-1.608,2.072,0.886
H19,40.6,-58.5,-27.5,0.921,0.640,0.841
H20,-14.6,18.3,82.8,1.218,2.479,-0.973
H21,-19.3,2.4,1.3,2.116,2.849,0.649
H22,-20.0,46.3,3.2,0.436,3.523,0.427
H23,92.7,1.0,22.4,1.327,1.965,2.802
H24,26.9,17.4,-14.7,-0.064,0.873,3.009
H25,-20.3,14.0,-6.9,-0.094,2.544,2.740

Bond to hydrogen, length, relaxed length, force on H away from its neighbour:
C1–H11 1.229 1.078 -78.7
C1–H12 1.012 1.079 67.9
C2–H13 1.178 1.081 -59.0
C4–H14 1.049 1.092 37.6
N5–H15 1.057 1.012 -38.5
N5–H16 0.975 1.012 36.3
C6–H17 1.070 1.083 13.6
C7–H18 1.097 1.086 -6.0
C8–H19 1.014 1.091 75.1
C9–H20 1.281 1.088 -85.9
C9–H21 1.108 1.089 -17.4
C9–H22 1.033 1.092 48.5
C10–H23 0.999 1.089 89.8
C10–H24 1.150 1.089 -32.6
C10–H25 1.084 1.092 19.3

C=C(CO/C=C\CF)S(C)(=O)=O

Energy above the relaxed shape: 108.8 kcal/mol

atom,Fx (kcal/mol/Å),Fy (kcal/mol/Å),Fz (kcal/mol/Å),x (Å),y (Å),z (Å)
C1,-65.3,113.6,-68.1,-2.523,-0.476,1.741
C2,2.6,-52.1,-53.8,-1.618,-0.427,0.793
C3,-73.1,-137.4,13.1,-1.596,0.430,-0.541
O4,78.3,9.4,-88.0,-0.413,0.991,-0.588
C5,80.5,188.9,161.0,0.368,0.505,-1.790
C6,-63.6,-186.0,-139.8,1.575,1.196,-1.815
C7,-5.8,164.6,83.1,2.223,2.003,-0.936
F8,1.1,2.8,-24.0,2.884,1.381,0.134
S9,80.8,11.9,2.7,-0.592,-1.939,0.830
C10,-79.6,-124.5,164.0,1.093,-1.133,1.217
O11,-29.3,12.1,12.9,-0.331,-2.487,-0.499
O12,3.1,37.6,-30.5,-0.970,-2.863,1.905
H13,-1.7,-62.7,70.8,-2.481,-1.141,2.474
H14,38.2,-30.0,15.7,-3.409,0.274,1.639
H15,19.1,44.8,63.0,-1.879,-0.330,-1.522
H16,-16.8,40.4,-8.0,-2.472,0.994,-0.376
H17,-42.1,-84.1,-61.0,-0.012,-0.262,-2.261
H18,-6.9,33.2,25.5,2.155,0.629,-2.640
H19,-1.6,-39.5,29.2,2.838,2.797,-1.511
H20,38.2,-38.1,-19.1,1.407,2.727,-0.424
H21,32.1,74.4,-82.2,1.289,-0.347,0.668
H22,-17.9,65.3,-5.9,1.722,-2.141,1.317
H23,29.5,-44.4,-60.7,0.795,-0.582,2.324

Bond to hydrogen, length, relaxed length, force on H away from its neighbour:
C1–H13 0.991 1.081 94.4
C1–H14 1.165 1.083 -49.7
C3–H15 1.273 1.092 -79.6
C3–H16 1.055 1.090 34.3
C5–H17 0.977 1.082 111.8
C6–H18 1.157 1.079 -37.9
C7–H19 1.157 1.088 -42.5
C7–H20 1.205 1.087 -56.9
C10–H21 0.979 1.085 112.3
C10–H22 1.192 1.088 -65.1
C10–H23 1.272 1.086 -79.0

COCN1C=CC=CC1

Energy above the relaxed shape: 115.7 kcal/mol

atom,Fx (kcal/mol/Å),Fy (kcal/mol/Å),Fz (kcal/mol/Å),x (Å),y (Å),z (Å)
C1,519.6,51.4,34.3,-2.441,1.135,0.547
O2,-56.8,8.0,8.9,-1.912,1.110,-0.771
C3,59.5,0.0,-77.0,-0.585,1.357,-0.909
N4,12.0,201.0,99.1,0.327,0.257,-0.484
C5,-46.7,93.7,-79.2,0.847,0.367,0.873
C6,21.5,-98.2,1.6,1.756,-0.479,1.177
C7,-45.6,63.4,-48.0,2.001,-1.730,0.429
C8,36.7,-76.8,2.8,1.311,-1.863,-0.744
C9,37.5,-110.2,-137.1,0.115,-0.943,-0.931
H10,-69.5,46.3,-26.0,-1.645,0.274,1.145
H11,-390.9,-67.4,24.6,-3.272,1.009,0.626
H12,-26.4,-38.5,-32.5,-2.059,2.107,1.134
H13,-1.9,-1.9,62.4,-0.471,1.407,-2.117
H14,-15.3,-35.9,1.9,-0.202,2.374,-0.537
H15,-10.4,-33.4,-15.4,0.784,1.373,1.389
H16,40.3,4.3,73.2,2.035,-0.452,2.141
H17,36.4,-34.2,9.8,2.779,-2.318,0.749
H18,-25.0,76.1,38.6,1.560,-2.903,-1.417
H19,-77.8,-44.7,37.3,-0.681,-1.423,-0.556
H20,2.9,-2.9,20.7,-0.095,-0.872,-2.043

Bond to hydrogen, length, relaxed length, force on H away from its neighbour:
C1–H10 1.316 1.093 -84.1
C1–H11 0.844 1.086 397.1
C1–H12 1.198 1.095 -55.6
C3–H13 1.214 1.088 -62.3
C3–H14 1.149 1.095 -36.3
C5–H15 1.132 1.082 -36.1
C6–H16 1.004 1.077 81.6
C7–H17 1.026 1.081 50.2
C8–H18 1.264 1.081 -88.1
C9–H19 1.002 1.102 97.1
C9–H20 1.134 1.091 -21.0

C=C[C@@H](O/C=C/P(C)C)C(C)=O

Energy above the relaxed shape: 105.7 kcal/mol

atom,Fx (kcal/mol/Å),Fy (kcal/mol/Å),Fz (kcal/mol/Å),x (Å),y (Å),z (Å)
C1,-93.6,-131.0,110.1,-0.048,3.809,1.760
C2,90.8,236.3,-48.6,-0.606,2.450,2.046
C3,25.6,-171.9,-117.1,-0.496,1.411,1.216
O4,-34.2,172.8,243.9,0.313,1.653,-0.118
C5,14.9,-165.3,-258.0,0.213,0.866,-0.982
C6,-55.8,6.0,105.2,-0.262,-0.405,-1.163
P7,79.2,3.6,-21.9,-0.167,-1.502,-2.511
C8,-74.3,-26.4,89.8,-1.789,-2.028,-2.824
C9,-9.5,76.0,45.9,0.602,-3.059,-1.732
C10,45.4,117.4,-33.9,0.368,0.213,1.931
C11,-21.5,8.4,-99.8,1.878,0.350,1.938
O12,-66.0,-84.9,59.3,-0.175,-0.527,2.622
H13,29.9,23.2,-50.3,0.398,3.905,0.853
H14,16.2,-0.1,-30.4,-0.277,4.489,2.608
H15,-47.2,-14.2,88.6,-1.048,2.279,2.912
H16,33.4,22.0,1.5,-1.489,0.881,0.952
H17,-8.0,-14.3,20.8,0.708,1.280,-1.926
H18,32.2,12.2,-40.8,-0.913,-0.797,-0.234
H19,-9.6,-1.0,-7.4,-1.778,-2.866,-3.502
H20,6.2,3.5,-23.0,-2.499,-1.229,-3.009
H21,29.8,3.3,-54.3,-2.308,-2.371,-1.754
H22,-3.9,8.9,4.1,1.624,-2.833,-1.417
H23,0.8,-7.8,-11.0,0.034,-3.384,-0.851
H24,-4.9,-57.9,-48.3,0.749,-3.704,-2.499
H25,9.0,22.6,55.0,2.070,-0.024,0.811
H26,21.5,-19.5,25.0,2.202,-0.383,2.605
H27,-6.4,-22.0,-4.7,2.240,1.392,2.095

Bond to hydrogen, length, relaxed length, force on H away from its neighbour:
C1–H13 1.015 1.080 60.3
C1–H14 1.111 1.080 -26.6
C2–H15 0.987 1.083 101.3
C3–H16 1.156 1.093 -39.1
C5–H17 1.143 1.082 -25.8
C6–H18 1.200 1.086 -53.0
C8–H19 1.078 1.090 5.3
C8–H20 1.085 1.088 2.4
C8–H21 1.238 1.091 -60.4
C9–H22 1.093 1.090 -0.6
C9–H23 1.097 1.091 -6.9
C9–H24 1.013 1.090 72.7
C11–H25 1.203 1.090 -57.1
C11–H26 1.043 1.085 36.4
C11–H27 1.114 1.089 -23.3

NC(=O)[C@@H](O)/C=C/Cl

Energy above the relaxed shape: 50.2 kcal/mol

atom,Fx (kcal/mol/Å),Fy (kcal/mol/Å),Fz (kcal/mol/Å),x (Å),y (Å),z (Å)
N1,83.1,-98.3,-129.1,-1.102,1.548,0.692
C2,-52.8,12.6,30.1,0.170,1.048,1.047
O3,17.3,-14.6,-23.1,0.636,1.351,2.139
C4,-128.8,34.8,-72.2,0.963,0.067,0.077
O5,85.4,5.1,133.6,1.983,-0.429,0.670
C6,62.1,26.0,225.2,-0.054,-1.098,-0.508
C7,8.5,61.7,-189.2,-0.430,-1.299,-1.669
Cl8,-18.2,-22.1,-8.2,-1.435,-2.515,-2.218
H9,-51.7,39.6,76.8,-1.756,1.896,1.257
H10,20.5,27.5,30.8,-1.543,0.987,-0.094
H11,-5.0,-0.2,-15.1,1.260,0.733,-0.737
H12,-4.8,-47.9,-66.9,2.056,0.160,1.599
H13,11.7,26.6,-44.9,-0.368,-1.779,0.396
H14,-27.4,-50.7,52.3,-0.027,-0.528,-2.555

Bond to hydrogen, length, relaxed length, force on H away from its neighbour:
N1–H9 0.932 1.003 97.7
N1–H10 1.062 1.002 -45.9
C4–H11 1.093 1.098 9.8
O5–H12 1.102 0.969 -82.3
C6–H13 1.175 1.083 -53.1
C7–H14 1.242 1.081 -77.7

C#C[C@H]1CC[C@@H](C#N)CC1

Energy above the relaxed shape: 237.8 kcal/mol

atom,Fx (kcal/mol/Å),Fy (kcal/mol/Å),Fz (kcal/mol/Å),x (Å),y (Å),z (Å)
C1,150.8,253.3,58.4,1.552,3.133,0.705
C2,-170.0,-197.3,-40.4,1.118,2.124,0.431
C3,127.3,30.3,-40.6,-0.063,1.165,0.206
C4,48.8,28.8,175.0,0.470,0.443,-1.247
C5,-38.4,-96.7,-292.8,-0.463,-0.656,-1.221
C6,112.8,216.9,97.4,-0.639,-1.968,-0.391
C7,182.2,-50.9,-47.5,0.538,-2.577,0.203
N8,-176.1,44.3,13.5,1.754,-2.908,0.215
C9,-29.7,-37.3,144.5,-1.107,-0.907,0.749
C10,182.3,-253.8,-420.0,-0.256,0.248,1.409
H11,-32.4,-44.4,-5.7,2.187,4.061,0.868
H12,-42.5,29.7,7.7,-0.868,1.661,-0.227
H13,-33.3,-22.5,-29.0,1.545,0.292,-0.844
H14,-23.3,-8.4,-23.8,0.602,1.278,-1.909
H15,63.8,-20.0,74.5,-1.574,-0.322,-1.950
H16,-14.9,12.4,49.7,-0.100,-1.142,-2.396
H17,-116.8,-87.2,-38.1,-1.452,-2.434,-0.561
H18,-18.4,-24.6,11.5,-1.075,-1.484,1.665
H19,-1.1,-0.7,-23.3,-2.153,-0.608,0.750
H20,-104.9,206.4,309.6,-0.435,0.775,2.051
H21,-66.1,21.6,19.4,0.898,-0.199,1.433

Bond to hydrogen, length, relaxed length, force on H away from its neighbour:
C1–H11 1.136 1.061 -55.2
C3–H12 1.040 1.095 43.9
C4–H13 1.158 1.092 -38.1
C4–H14 1.074 1.089 5.3
C5–H15 1.370 1.093 -96.2
C5–H16 1.322 1.089 -52.8
C6–H17 0.952 1.091 149.2
C9–H18 1.083 1.090 22.3
C9–H19 1.088 1.093 0.8
C10–H20 0.850 1.090 384.0
C10–H21 1.238 1.093 -69.1